Calculated conformers (gas phase, atoms numbered as in the SMILES, hydrogens last, from a machine-learned potential, ±0.4 kJ/mol):

CCC/N=C/P(C)C:

| conformer | shape | relative energy (kJ/mol) |
| --- | --- | --- |
| 1 | C1-C2-C3-N4 64°; C2-C3-N4-C5 -122°; N4-C5-P6-C7 -126° | 0.00 |
| 2 | C1-C2-C3-N4 178°; C2-C3-N4-C5 117°; N4-C5-P6-C7 -125° | 1.59 |
| 3 | C1-C2-C3-N4 -62°; C2-C3-N4-C5 -121°; N4-C5-P6-C7 -123° | 1.98 |
| 4 | C1-C2-C3-N4 63°; C2-C3-N4-C5 123°; N4-C5-P6-C7 -122° | 2.30 |

CCC/N=C\P(C)C:

| conformer | shape | relative energy (kJ/mol) |
| --- | --- | --- |
| 1 | C1-C2-C3-N4 65°; C2-C3-N4-C5 -141°; N4-C5-P6-C7 -173° | 0.00 |
| 2 | C1-C2-C3-N4 -178°; C2-C3-N4-C5 -112°; N4-C5-P6-C7 172° | 1.25 |
| 3 | C1-C2-C3-N4 -180°; C2-C3-N4-C5 136°; N4-C5-P6-C7 176° | 1.32 |
| 4 | C1-C2-C3-N4 -63°; C2-C3-N4-C5 -115°; N4-C5-P6-C7 176° | 2.73 |
| 5 | C1-C2-C3-N4 -175°; C2-C3-N4-C5 -102°; N4-C5-P6-C7 -154° | 3.45 |